# Geometry and vibrations of CN([C@@H]1CCC[C@@](F)(P(C)C)C1)[C@@]1(CO)CNC[C@H]1F, C14H27F2N2OP, calculated (gas phase, Å, at the energy minimum)

47
CN([C@@H]1CCC[C@@](F)(P(C)C)C1)[C@@]1(CO)CNC[C@H]1F
C -0.035 0.165 2.487
C -2.218 -0.596 0.952
C -0.927 -0.480 0.143
N -1.084 0.452 -0.982
H 2.544 -0.072 -3.670
C -1.021 1.862 -0.620
H -1.586 2.008 0.296
H 3.192 2.078 3.218
C -1.967 -1.478 2.169
C -0.412 0.040 -2.214
H -2.566 0.387 1.269
H 0.954 0.520 0.620
H -1.333 1.287 -3.744
C -0.990 -0.819 3.153
H 1.098 1.290 -4.746
H 1.282 -1.250 -1.582
H -1.558 -2.433 1.825
C 2.486 -0.936 3.294
H 0.888 -1.153 1.120
H 1.398 -1.379 -3.981
H 1.664 2.671 2.567
H 0.017 2.058 -2.879
H -0.960 -2.076 -2.228
H -1.524 -0.260 3.921
H 2.596 1.448 1.674
H -2.990 -1.031 0.315
F -0.702 1.418 2.426
H 3.372 -0.851 3.923
H -2.682 -0.325 -1.964
F 1.766 0.701 -1.493
H -0.006 2.233 -0.451
H -0.925 -1.321 -3.827
O -2.583 -0.901 -2.739
N 0.585 0.556 -4.284
H -2.902 -1.709 2.678
P 1.405 0.514 3.635
C 1.498 -0.366 -3.584
C -0.352 1.122 -3.299
H 2.804 -0.992 2.253
C 2.298 1.791 2.665
H -0.779 -1.462 -0.309
C 0.306 -0.231 1.063
H -0.409 -1.583 3.675
H -1.488 2.463 -1.397
C 1.072 -0.334 -2.134
H 1.978 -1.860 3.567
C -1.201 -1.163 -2.786

Harmonic vibrations (cm^-1): 26, 44, 51, 76, 84, 103, 122, 130, 148, 169, 174, 188, 196, 216, 222, 242, 254, 263, 272, 283, 300, 308, 331, 351, 356, 369, 376, 413, 427, 452, 513, 519, 559, 600, 623, 624, 688, 693, 730, 741, 800, 804, 814, 827, 837, 867, 882, 886, 904, 919, 936, 944, 952, 957, 965, 968, 1000, 1020, 1051, 1075, 1078, 1095, 1112, 1116, 1133, 1148, 1149, 1162, 1166, 1187, 1201, 1226, 1233, 1244, 1254, 1268, 1294, 1301, 1304, 1321, 1329, 1332, 1341, 1344, 1354, 1358, 1366, 1371, 1385, 1390, 1401, 1431, 1450, 1456, 1464, 1471, 1473, 1475, 1477, 1482, 1488, 1498, 1505, 1507, 1508, 1529, 1532, 1532, 2982, 3012, 3022, 3029, 3032, 3034, 3044, 3048, 3049, 3054, 3066, 3085, 3090, 3095, 3101, 3101, 3105, 3108, 3110, 3117, 3118, 3122, 3136, 3146, 3155, 3584, 3647
Zero-point energy: 11.163 eV
Entropy at 298.15 K (vibrations below 60 cm^-1 counted as 60): 632.5 J/(mol K)
Rotational constants (GHz): 0.522, 0.207, 0.175